Deprotonation enthalpies, computed (isolated molecules, 298.15 K, from a machine-learned potential, ±2 kJ/mol):

C#CC(C=O)C=Cc1ccccc1:

ion formed	atom	deprotonation enthalpy (kJ/mol)
C#C[C-](C=O)C=Cc1ccccc1	C	1369
[C-]#CC(C=O)C=Cc1ccccc1	C	1531

C#CC=CCC=O:

ion formed	atom	deprotonation enthalpy (kJ/mol)
C#CC=C[CH-]C=O	C	1428
[C-]#CC=CCC=O	C	1542

C#CCC(C=C)C=O:

ion formed	atom	deprotonation enthalpy (kJ/mol)
C#CC[C-](C=C)C=O	C	1446
[C-]#CCC(C=C)C=O	C	1556

C#CCC(C=O)C=CC#N:

ion formed	atom	deprotonation enthalpy (kJ/mol)
C#CC[C-](C=O)C=CC#N	C	1351
[C-]#CCC(C=O)C=CC#N	C	1526

C#CCC(C=O)C=CCC(=O)O:

ion formed	atom	deprotonation enthalpy (kJ/mol)
C#CC[C-](C=O)C=CCC(=O)O	C	1377
C#CCC(C=O)C=CCC(=O)[O-]	O	1399
C#CCC(C=O)C=C[CH-]C(=O)O	C	1441
[C-]#CCC(C=O)C=CCC(=O)O	C	1536

C#CCC(C=O)C=CP(C)C:

ion formed	atom	deprotonation enthalpy (kJ/mol)
C#CC[C-](C=O)C=CP(C)C	C	1403
[C-]#CCC(C=O)C=CP(C)C	C	1552

C#CCC(C=O)C=Cc1ccc(C)cc1:

ion formed	atom	deprotonation enthalpy (kJ/mol)
C#CC[C-](C=O)C=Cc1ccc(C)cc1	C	1406
[C-]#CCC(C=O)C=Cc1ccc(C)cc1	C	1550

C#CCC(C=O)C=Cc1ccco1:

ion formed	atom	deprotonation enthalpy (kJ/mol)
C#CC[C-](C=O)C=Cc1ccco1	C	1405
[C-]#CCC(C=O)C=Cc1ccco1	C	1553

C=C(C)C(C=O)C=CCC(=O)O:

ion formed	atom	deprotonation enthalpy (kJ/mol)
C=C(C)[C-](C=O)C=CCC(=O)O	C	1396
C=C(C)C(C=O)C=CCC(=O)[O-]	O	1417
C=C(C)C(C=O)C=C[CH-]C(=O)O	C	1442

C=C(C)C(C=O)C=CNC(C)=O:

ion formed	atom	deprotonation enthalpy (kJ/mol)
C=C(C)[C-](C=O)C=CNC(C)=O	C	1433
C=C(C)C(C=O)C=C[N-]C(C)=O	N	1450
C=C(C)C(C=O)C=CNC([CH2-])=O	C	1527

C=C(C)C=CC(C=O)C(=C)C:

ion formed	atom	deprotonation enthalpy (kJ/mol)
C=C(C)C=C[C-](C=O)C(=C)C	C	1421

C=C(C)C=CC(C=O)CC:

ion formed	atom	deprotonation enthalpy (kJ/mol)
C=C(C)C=C[C-](C=O)CC	C	1438